Computed proton affinities of N#Cc1ccc(C=CC=NC2CO2)cc1 (gas phase, 298.15 K, from a machine-learned potential, ±0.6 kcal/mol)

ion formed: atom; proton affinity (kcal/mol)
N#Cc1ccc(C=CC=[NH+]C2CO2)cc1: N; 220.7
[NH+]#Cc1ccc(C=CC=NC2CO2)cc1: N; 196.4